Calculated bonds broken and formed (isolated molecules, 298.15 K, bond dissociation enthalpies in kJ/mol, machine-learned potential, ±2 kJ/mol)

[C-]#[N+]CCC(C)=O + hydrogen, [H][H] -> methyl isocyanide, [C-]#[N+]C + acetone, CC(C)=O
Broken: C-C in [C-]#[N+]CCC(C)=O 331.3, H-H in hydrogen, [H][H] 435.4
Formed: C-H in methyl isocyanide, [C-]#[N+]C 400.8, C-H in acetone, CC(C)=O 403.2
ΔH = 766.7 - 804.0 = -37.3 kJ/mol

CC(=O)NC(Br)CO + ammonia, N -> CC(=O)NN + OCCBr
Broken: N-C in CC(=O)NC(Br)CO 414.6, N-H in ammonia, N 448.6
Formed: N-N in CC(=O)NN 321.1, C-H in OCCBr 419.9
ΔH = 863.2 - 741.0 = 122.2 kJ/mol

CC(=O)CCC(=O)Cl + hydrogen chloride, Cl -> CC(=O)CC(Cl)C(=O)Cl + hydrogen, [H][H]
Broken: C-H in CC(=O)CCC(=O)Cl 395.6, Cl-H in hydrogen chloride, Cl 431.1
Formed: C-Cl in CC(=O)CC(Cl)C(=O)Cl 308.8, H-H in hydrogen, [H][H] 435.4
ΔH = 826.7 - 744.2 = 82.5 kJ/mol